# Deprotonation enthalpies (calculated, isolated molecules, 298.15 K, ±2 kJ/mol)

## N#CC1CCCC1S

{"ion_formed": "N#CC1CCCC1[S-]", "atom": "S", "deprotonation_enthalpy_kj_per_mol": 1425.9}

## N#CC1CCCC1[N+](=O)[O-]

{"ion_formed": "N#CC1CCC[C-]1[N+](=O)[O-]", "atom": "C", "deprotonation_enthalpy_kj_per_mol": 1437.5}

## NC(=O)C1CCCC1Br

{"ion_formed": "[NH-]C(=O)C1CCCC1Br", "atom": "N", "deprotonation_enthalpy_kj_per_mol": 1470.7}

## NC(=O)C1CCCC1C(F)(F)F

{"ion_formed": "[NH-]C(=O)C1CCCC1C(F)(F)F", "atom": "N", "deprotonation_enthalpy_kj_per_mol": 1473.4}
{"ion_formed": "NC(=O)[C-]1CCCC1C(F)(F)F", "atom": "C", "deprotonation_enthalpy_kj_per_mol": 1529.3}

## NC(=O)C1CCCC1C=O

{"ion_formed": "NC(=O)C1CCC[C-]1C=O", "atom": "C", "deprotonation_enthalpy_kj_per_mol": 1451.3}
{"ion_formed": "[NH-]C(=O)C1CCCC1C=O", "atom": "N", "deprotonation_enthalpy_kj_per_mol": 1482.3}
{"ion_formed": "NC(=O)[C-]1CCCC1C=O", "atom": "C", "deprotonation_enthalpy_kj_per_mol": 1526.2}

## NC(=O)C1CCCC1CO

{"ion_formed": "[NH-]C(=O)C1CCCC1CO", "atom": "N", "deprotonation_enthalpy_kj_per_mol": 1467.4}
{"ion_formed": "NC(=O)[C-]1CCCC1CO", "atom": "C", "deprotonation_enthalpy_kj_per_mol": 1519.1}

## NC(=O)C1CCCC1F

{"ion_formed": "[NH-]C(=O)C1CCCC1F", "atom": "N", "deprotonation_enthalpy_kj_per_mol": 1482.4}
{"ion_formed": "NC(=O)[C-]1CCCC1F", "atom": "C", "deprotonation_enthalpy_kj_per_mol": 1513.4}

## NC(=O)C1CCCC1N

{"ion_formed": "[NH-]C(=O)C1CCCC1N", "atom": "N", "deprotonation_enthalpy_kj_per_mol": 1499.5}
{"ion_formed": "NC(=O)[C-]1CCCC1N", "atom": "C", "deprotonation_enthalpy_kj_per_mol": 1553.9}